**Geometry (computed, gas phase, Å, at the energy minimum)**

36
C12H13N9OS
C 0.04 -0.25 0.14
N 0.25 -2.98 2.59
N -3.50 -1.27 -1.97
N -0.52 2.25 -2.55
H 1.06 3.24 -3.55
C -0.35 -1.33 0.84
C -0.82 -3.93 2.47
N 1.18 -3.16 3.57
N -2.49 -1.21 -1.11
H -1.33 1.86 -3.01
H -4.21 -1.98 -1.92
C 0.48 -1.82 1.93
C 0.09 3.45 -3.09
H 0.99 0.18 0.45
C 1.15 2.15 -0.86
N 2.33 2.15 -1.41
H 4.26 2.88 -0.93
N 1.56 -1.23 2.44
C -0.06 1.57 -1.49
H 0.24 4.20 -2.31
N -3.52 -0.33 -2.88
C 3.23 2.81 -0.62
S 1.06 3.00 0.65
H 3.25 3.90 1.30
C -0.62 0.41 -0.96
C 1.93 -2.08 3.42
H -0.58 3.85 -3.84
H -1.54 -3.74 4.24
C 2.73 3.35 0.53
N -2.47 0.41 -2.63
H -0.39 -4.91 2.64
C -1.84 -0.13 -1.55
H 2.79 -1.91 4.06
H -1.27 -1.85 0.64
O -1.88 -3.66 3.34
H -1.22 -3.88 1.46

Structure: CN/C(=C(/C=C/c1ncnn1CO)c1nn[nH]n1)c1nccs1